Conformers of C=C[C@@]1(OCF)[C@@H](C(C)=O)C[C@](Cl)(NN)[C@@H]1S (calculated, isolated molecules, atoms numbered as in the SMILES, hydrogens last, from a machine-learned potential, ±0.004 eV):

conformer: shape, relative energy (eV)
1: C1-C2-C3-O4 138°; C2-C3-O4-C5 -31°; C3-O4-C5-F6 94°; C3-C7-C8-C9 -101°; C11-C12-N14-N15 62°; hydrogen bond N14-H···O4 2.09 Å, 0.000
2: C1-C2-C3-O4 123°; C2-C3-O4-C5 127°; C3-O4-C5-F6 -82°; C3-C7-C8-C9 79°; C11-C12-N14-N15 62°, 0.006
3: C1-C2-C3-O4 8°; C2-C3-O4-C5 75°; C3-O4-C5-F6 94°; C3-C7-C8-C9 -91°; C11-C12-N14-N15 -178°, 0.068
4: C1-C2-C3-O4 82°; C2-C3-O4-C5 -49°; C3-O4-C5-F6 -62°; C3-C7-C8-C9 -67°; C11-C12-N14-N15 62°, 0.094
5: C1-C2-C3-O4 119°; C2-C3-O4-C5 55°; C3-O4-C5-F6 -88°; C3-C7-C8-C9 94°; C11-C12-N14-N15 -40°; hydrogen bond N15-H···O4 2.28 Å, 0.120